Calculated conformers (isolated molecules, atoms numbered as in the SMILES, hydrogens last, machine-learned potential, ±0.1 kcal/mol)

C=C[C@@H](OC/C=C\[S@@](C)=O)C1CC1

{"conformer": "1", "shape": "C1-C2-C3-O4 124°; C2-C3-O4-C5 -67°; C3-O4-C5-C6 166°; O4-C5-C6-C7 -24°; C6-C7-S8-C9 94°", "energy_above_the_lowest_kcal_per_mol": 0.00}
{"conformer": "2", "shape": "C1-C2-C3-O4 -13°; C2-C3-O4-C5 -78°; C3-O4-C5-C6 -78°; O4-C5-C6-C7 109°; C6-C7-S8-C9 135°", "energy_above_the_lowest_kcal_per_mol": 0.29}
{"conformer": "3", "shape": "C1-C2-C3-O4 -16°; C2-C3-O4-C5 -77°; C3-O4-C5-C6 172°; O4-C5-C6-C7 -14°; C6-C7-S8-C9 90°", "energy_above_the_lowest_kcal_per_mol": 0.31}

C=C[C@@H](OC/C=C\[S@](C)=O)C1CC1

{"conformer": "1", "shape": "C1-C2-C3-O4 111°; C2-C3-O4-C5 -82°; C3-O4-C5-C6 -87°; O4-C5-C6-C7 126°; C6-C7-S8-C9 113°", "energy_above_the_lowest_kcal_per_mol": 0.00}
{"conformer": "2", "shape": "C1-C2-C3-O4 119°; C2-C3-O4-C5 -76°; C3-O4-C5-C6 180°; O4-C5-C6-C7 4°; C6-C7-S8-C9 -88°", "energy_above_the_lowest_kcal_per_mol": 0.04}
{"conformer": "3", "shape": "C1-C2-C3-O4 -8°; C2-C3-O4-C5 -84°; C3-O4-C5-C6 -86°; O4-C5-C6-C7 122°; C6-C7-S8-C9 118°", "energy_above_the_lowest_kcal_per_mol": 1.03}
{"conformer": "4", "shape": "C1-C2-C3-O4 127°; C2-C3-O4-C5 -144°; C3-O4-C5-C6 82°; O4-C5-C6-C7 -126°; C6-C7-S8-C9 171°", "energy_above_the_lowest_kcal_per_mol": 1.13}

O=C(Cc1ccc(/C=N/O)cc1)c1ccc2nonc2c1

{"conformer": "1", "shape": "O1-C2-C3-C4 -103°; C2-C3-C4-C5 50°; C6-C7-C8-N9 179°; C8-N9-O10-H27 180°; O1-C2-C13-C14 -1°", "energy_above_the_lowest_kcal_per_mol": 0.00}
{"conformer": "2", "shape": "O1-C2-C3-C4 -105°; C2-C3-C4-C5 48°; C6-C7-C8-N9 1°; C8-N9-O10-H27 -180°; O1-C2-C13-C14 -1°", "energy_above_the_lowest_kcal_per_mol": 0.02}
{"conformer": "3", "shape": "O1-C2-C3-C4 -102°; C2-C3-C4-C5 -127°; C6-C7-C8-N9 2°; C8-N9-O10-H27 -179°; O1-C2-C13-C14 -1°", "energy_above_the_lowest_kcal_per_mol": 0.02}
{"conformer": "4", "shape": "O1-C2-C3-C4 106°; C2-C3-C4-C5 128°; C6-C7-C8-N9 -178°; C8-N9-O10-H27 -179°; O1-C2-C13-C14 -2°", "energy_above_the_lowest_kcal_per_mol": 0.02}

CC(=O)C[C@@H]1C(=O)NC(=O)[C@H]1C=O

{"conformer": "1", "shape": "C1-C2-C4-C5 -177°; C2-C4-C5-C6 58°; C9-C11-C12-O13 131°", "energy_above_the_lowest_kcal_per_mol": 0.00}
{"conformer": "2", "shape": "C1-C2-C4-C5 169°; C2-C4-C5-C6 -178°; C9-C11-C12-O13 104°", "energy_above_the_lowest_kcal_per_mol": 2.10}

C=CC(=C)C(C)C

{"conformer": "1", "shape": "C1-C2-C3-C4 176°; C2-C3-C5-C6 161°", "energy_above_the_lowest_kcal_per_mol": 0.00}
{"conformer": "2", "shape": "C1-C2-C3-C4 38°; C2-C3-C5-C6 -171°", "energy_above_the_lowest_kcal_per_mol": 1.83}
{"conformer": "3", "shape": "C1-C2-C3-C4 180°; C2-C3-C5-C6 64°", "energy_above_the_lowest_kcal_per_mol": 1.96}
{"conformer": "4", "shape": "C1-C2-C3-C4 39°; C2-C3-C5-C6 58°", "energy_above_the_lowest_kcal_per_mol": 2.02}

OCc1cccc(/C=C/Cc2ccccc2)c1

{"conformer": "1", "shape": "H18-O1-C2-C3 54°; O1-C2-C3-C4 55°; C6-C7-C8-C9 -168°; C8-C9-C10-C11 117°; C9-C10-C11-C12 116°", "energy_above_the_lowest_kcal_per_mol": 0.00}
{"conformer": "2", "shape": "H18-O1-C2-C3 -54°; O1-C2-C3-C4 132°; C6-C7-C8-C9 -11°; C8-C9-C10-C11 117°; C9-C10-C11-C12 124°", "energy_above_the_lowest_kcal_per_mol": 0.01}
{"conformer": "3", "shape": "H18-O1-C2-C3 55°; O1-C2-C3-C4 47°; C6-C7-C8-C9 171°; C8-C9-C10-C11 119°; C9-C10-C11-C12 -65°", "energy_above_the_lowest_kcal_per_mol": 0.02}
{"conformer": "4", "shape": "H18-O1-C2-C3 -55°; O1-C2-C3-C4 -44°; C6-C7-C8-C9 14°; C8-C9-C10-C11 119°; C9-C10-C11-C12 126°", "energy_above_the_lowest_kcal_per_mol": 0.05}
{"conformer": "5", "shape": "H18-O1-C2-C3 53°; O1-C2-C3-C4 -121°; C6-C7-C8-C9 -156°; C8-C9-C10-C11 124°; C9-C10-C11-C12 119°", "energy_above_the_lowest_kcal_per_mol": 0.26}